Electron affinities of radicals (computed, gas phase, 298.15 K, machine-learned potential, ±0.03 eV)

| radical | anion | electron affinity (eV) |
| --- | --- | --- |
| CN(C)C[Si](C)(C)[N]C(=O)c1oc(Cl)nc1NCCN | CN(C)C[Si](C)(C)[N-]C(=O)c1oc(Cl)nc1NCCN | 3.456 |
| CN(C)C[Si](C)(C)NC(=O)c1oc(Cl)nc1[N]CCN | CN(C)C[Si](C)(C)NC(=O)c1oc(Cl)nc1[N-]CCN | 2.642 |